## Bonds broken and formed, calculated (gas phase, 298.15 K, bond dissociation enthalpies in kcal/mol, ±0.5 kcal/mol)

C#CCC1=CC1CN + hydrogen peroxide, OO -> hydroxymethylacetylene, C#CCO + NCC1C=C1O; broken C-C in C#CCC1=CC1CN 87.9, O-O in hydrogen peroxide, OO 50.1; formed C-O in hydroxymethylacetylene, C#CCO 80.6, C-O in NCC1C=C1O 104.6; ΔH 138.0 - 185.2 = -47.2 kcal/mol